Calculated bond strengths (isolated molecules, 298.15 K, from a machine-learned potential, ±0.5 kcal/mol):

O=C(O)C1C=CC1

| bond | radicals formed | bond dissociation enthalpy (kcal/mol) |
| --- | --- | --- |
| C-C | O=[C]O + [CH]1C=CC1 | 83.2 |
| C-H | O=C(O)[C]1C=CC1 + hydrogen atom ([H]) | 85.7 |
| C-H | O=C(O)C1[CH]C=C1 + hydrogen atom ([H]) | 91.9 |
| C-O | O=[C]C1C=CC1 + hydroxyl radical ([OH]) | 108.9 |
| O-H | [O]C(=O)C1C=CC1 + hydrogen atom ([H]) | 109.3 |
| C-H | O=C(O)C1C=[C]C1 + hydrogen atom ([H]) | 112.5 |
| C-H | O=C(O)C1[C]=CC1 + hydrogen atom ([H]) | 112.7 |

c1cc2scnc2cn1

| bond | radicals formed | bond dissociation enthalpy (kcal/mol) |
| --- | --- | --- |
| C-H | [c]1nccc2scnc12 + hydrogen atom ([H]) | 107.6 |
| C-H | [c]1cc2scnc2cn1 + hydrogen atom ([H]) | 108.3 |
| C-H | [c]1nc2cnccc2s1 + hydrogen atom ([H]) | 110.8 |
| C-H | [c]1cncc2ncsc12 + hydrogen atom ([H]) | 113.6 |

CN(C)CC#CCBr

| bond | radicals formed | bond dissociation enthalpy (kcal/mol) |
| --- | --- | --- |
| C-Br | [CH2]C#CCN(C)C + bromine atom ([Br]) | 57.1 |
| C-N | C[N]C + [CH2]C#CCBr | 67.5 |
| C-H | CN(C)[CH]C#CCBr + hydrogen atom ([H]) | 79.4 |
| C-N | methyl radical ([CH3]) + C[N]CC#CCBr | 80.7 |
| C-H | CN(C)CC#C[CH]Br + hydrogen atom ([H]) | 88.0 |
| C-H | [CH2]N(C)CC#CCBr + hydrogen atom ([H]) | 93.8 |
| C-C | [CH2]N(C)C + [C]#CCBr | 117.2 |
| C-C | [C]#CCN(C)C + [CH2]Br | 121.2 |

CCc1ccnc(N)n1

| bond | radicals formed | bond dissociation enthalpy (kcal/mol) |
| --- | --- | --- |
| C-C | methyl radical ([CH3]) + [CH2]c1ccnc(N)n1 | 80.3 |
| C-H | C[CH]c1ccnc(N)n1 + hydrogen atom ([H]) | 88.4 |
| C-C | ethyl radical ([CH2]C) + Nc1n[c]ccn1 | 98.9 |
| C-H | [CH2]Cc1ccnc(N)n1 + hydrogen atom ([H]) | 101.9 |
| N-H | CCc1ccnc([NH])n1 + hydrogen atom ([H]) | 103.9 |
| C-H | CCc1c[c]nc(N)n1 + hydrogen atom ([H]) | 106.4 |
| C-N | CCc1ccn[c]n1 + amino radical ([NH2]) | 110.8 |
| C-H | CCc1[c]cnc(N)n1 + hydrogen atom ([H]) | 115.5 |

O=C(O)CCBr

| bond | radicals formed | bond dissociation enthalpy (kcal/mol) |
| --- | --- | --- |
| C-Br | [CH2]CC(=O)O + bromine atom ([Br]) | 70.2 |
| C-C | [CH2]C(=O)O + [CH2]Br | 85.5 |
| C-C | O=[C]O + [CH2]CBr | 90.0 |
| C-H | O=C(O)[CH]CBr + hydrogen atom ([H]) | 93.6 |
| C-H | O=C(O)C[CH]Br + hydrogen atom ([H]) | 99.3 |
| C-O | O=[C]CCBr + hydroxyl radical ([OH]) | 109.5 |
| O-H | [O]C(=O)CCBr + hydrogen atom ([H]) | 110.8 |

COP(=O)(C=CO)OC

| bond | radicals formed | bond dissociation enthalpy (kcal/mol) |
| --- | --- | --- |
| C-O | methyl radical ([CH3]) + COP([O])(=O)C=CO | 93.4 |
| O-H | COP(=O)(C=C[O])OC + hydrogen atom ([H]) | 96.9 |
| C-H | [CH2]OP(=O)(C=CO)OC + hydrogen atom ([H]) | 99.6 |
| C-H | COP(=O)(C=[C]O)OC + hydrogen atom ([H]) | 108.1 |
| O-P | methoxy radical (C[O]) + CO[P](=O)C=CO | 110.7 |
| C-P | CO[P](=O)OC + [CH]=CO | 113.0 |
| C-H | COP(=O)([C]=CO)OC + hydrogen atom ([H]) | 113.8 |
| C-O | [CH]=CP(=O)(OC)OC + hydroxyl radical ([OH]) | 118.8 |